## Calculated conformers (gas phase, atoms numbered as in the SMILES, hydrogens last, from a machine-learned potential, ±0.1 kcal/mol)

### COCC(O)(O)CB(O)O

conformer: shape | relative energy (kcal/mol)
- 1: C1-O2-C3-C4 175°; O2-C3-C4-O5 -168°; C3-C4-O5-H16 -174°; C3-C4-O6-H17 39°; C3-C4-C7-B8 -175°; hydrogen bond O6-H···O2 2.10 Å; hydrogen bond O9-H···O6 1.90 Å | 0.00
- 2: C1-O2-C3-C4 179°; O2-C3-C4-O5 174°; C3-C4-O5-H16 66°; C3-C4-O6-H17 169°; C3-C4-C7-B8 176°; hydrogen bond O10-H···O5 1.94 Å | 1.38
- 3: C1-O2-C3-C4 179°; O2-C3-C4-O5 69°; C3-C4-O5-H16 173°; C3-C4-O6-H17 -59°; C3-C4-C7-B8 70°; hydrogen bond O9-H···O5 2.03 Å | 3.70
- 4: C1-O2-C3-C4 176°; O2-C3-C4-O5 -170°; C3-C4-O5-H16 -172°; C3-C4-O6-H17 42°; C3-C4-C7-B8 -173°; hydrogen bond O5-H···O10 2.02 Å; hydrogen bond O6-H···O2 2.16 Å | 4.54
- 5: C1-O2-C3-C4 177°; O2-C3-C4-O5 171°; C3-C4-O5-H16 72°; C3-C4-O6-H17 169°; C3-C4-C7-B8 176°; hydrogen bond O6-H···O9 1.99 Å | 4.82

### COCC(O)(O)CBr

- 1: C1-O2-C3-C4 -93°; O2-C3-C4-O5 -46°; C3-C4-O5-H14 41°; C3-C4-O6-H15 -180°; C3-C4-C7-Br8 -173°; hydrogen bond O5-H···O2 2.14 Å | 0.00
- 2: C1-O2-C3-C4 -180°; O2-C3-C4-O5 -47°; C3-C4-O5-H14 46°; C3-C4-O6-H15 -180°; C3-C4-C7-Br8 -173°; hydrogen bond O5-H···O2 2.13 Å | 0.51
- 3: C1-O2-C3-C4 179°; O2-C3-C4-O5 60°; C3-C4-O5-H14 -45°; C3-C4-O6-H15 42°; C3-C4-C7-Br8 58°; hydrogen bond O5-H···O2 2.22 Å; hydrogen bond O6-H···O2 2.26 Å | 0.66
- 4: C1-O2-C3-C4 -96°; O2-C3-C4-O5 77°; C3-C4-O5-H14 -166°; C3-C4-O6-H15 36°; C3-C4-C7-Br8 -60°; hydrogen bond O6-H···O2 2.07 Å | 0.86
- 5: C1-O2-C3-C4 -175°; O2-C3-C4-O5 -169°; C3-C4-O5-H14 177°; C3-C4-O6-H15 -165°; C3-C4-C7-Br8 -178° | 1.02

### COCC(O)(O)CCO

- 1: C1-O2-C3-C4 179°; O2-C3-C4-O5 61°; C3-C4-O5-H15 -45°; C3-C4-O6-H16 47°; C3-C4-C7-C8 176°; hydrogen bond O5-H···O2 2.25 Å; hydrogen bond O6-H···O2 2.23 Å; hydrogen bond O9-H···O6 2.03 Å | 0.00
- 2: C1-O2-C3-C4 177°; O2-C3-C4-O5 61°; C3-C4-O5-H15 -44°; C3-C4-O6-H16 45°; C3-C4-C7-C8 68°; hydrogen bond O5-H···O2 2.23 Å; hydrogen bond O6-H···O2 2.22 Å; hydrogen bond O9-H···O6 1.98 Å | 0.52
- 3: C1-O2-C3-C4 -179°; O2-C3-C4-O5 -70°; C3-C4-O5-H15 -167°; C3-C4-O6-H16 -49°; C3-C4-C7-C8 -172°; hydrogen bond O5-H···O9 1.94 Å; hydrogen bond O6-H···O2 2.17 Å | 0.65
- 4: C1-O2-C3-C4 179°; O2-C3-C4-O5 -64°; C3-C4-O5-H15 46°; C3-C4-O6-H16 -42°; C3-C4-C7-C8 64°; hydrogen bond O5-H···O2 2.27 Å; hydrogen bond O6-H···O2 2.17 Å | 1.51
- 5: C1-O2-C3-C4 -178°; O2-C3-C4-O5 170°; C3-C4-O5-H15 -77°; C3-C4-O6-H16 -38°; C3-C4-C7-C8 -178°; hydrogen bond O6-H···O2 2.14 Å; hydrogen bond O9-H···O5 2.05 Å | 1.55

### COCC(O)(O)CCc1ccccc1

- 1: C1-O2-C3-C4 180°; O2-C3-C4-O5 -60°; C3-C4-O5-H20 45°; C3-C4-O6-H21 -46°; C3-C4-C7-C8 180°; hydrogen bond O5-H···O2 2.23 Å; hydrogen bond O6-H···O2 2.26 Å | 0.00
- 2: C1-O2-C3-C4 177°; O2-C3-C4-O5 -63°; C3-C4-O5-H20 48°; C3-C4-O6-H21 -41°; C3-C4-C7-C8 78°; hydrogen bond O6-H···O2 2.16 Å | 0.08
- 3: C1-O2-C3-C4 -179°; O2-C3-C4-O5 62°; C3-C4-O5-H20 -47°; C3-C4-O6-H21 44°; C3-C4-C7-C8 -64°; hydrogen bond O6-H···O2 2.21 Å | 0.76
- 4: C1-O2-C3-C4 -176°; O2-C3-C4-O5 -73°; C3-C4-O5-H20 164°; C3-C4-O6-H21 -42°; C3-C4-C7-C8 178°; hydrogen bond O6-H···O2 2.10 Å | 1.05
- 5: C1-O2-C3-C4 179°; O2-C3-C4-O5 -76°; C3-C4-O5-H20 159°; C3-C4-O6-H21 -38°; C3-C4-C7-C8 66°; hydrogen bond O6-H···O2 2.03 Å | 1.13

### COCC(O)(O)COc1ccccc1

- 1: C1-O2-C3-C4 -178°; O2-C3-C4-O5 -61°; C3-C4-O5-H20 48°; C3-C4-O6-H21 -41°; C3-C4-C7-O8 -51°; hydrogen bond O6-H···O2 2.24 Å | 0.00
- 2: C1-O2-C3-C4 -91°; O2-C3-C4-O5 76°; C3-C4-O5-H20 175°; C3-C4-O6-H21 40°; C3-C4-C7-O8 -169°; hydrogen bond O6-H···O2 2.14 Å | 0.06
- 3: C1-O2-C3-C4 -93°; O2-C3-C4-O5 -172°; C3-C4-O5-H20 169°; C3-C4-O6-H21 -166°; C3-C4-C7-O8 -179° | 0.47
- 4: C1-O2-C3-C4 179°; O2-C3-C4-O5 75°; C3-C4-O5-H20 174°; C3-C4-O6-H21 47°; C3-C4-C7-O8 -169°; hydrogen bond O6-H···O2 2.14 Å | 0.48
- 5: C1-O2-C3-C4 -175°; O2-C3-C4-O5 45°; C3-C4-O5-H20 -35°; C3-C4-O6-H21 152°; C3-C4-C7-O8 -56°; hydrogen bond O5-H···O2 2.06 Å | 0.56

### COCC(O)(O)CSC

- 1: C1-O2-C3-C4 91°; O2-C3-C4-O5 -74°; C3-C4-O5-H15 -171°; C3-C4-O6-H16 -42°; C3-C4-C7-S8 169°; hydrogen bond O6-H···O2 2.15 Å | 0.00
- 2: C1-O2-C3-C4 -179°; O2-C3-C4-O5 49°; C3-C4-O5-H15 -48°; C3-C4-O6-H16 -170°; C3-C4-C7-S8 168°; hydrogen bond O5-H···O2 2.15 Å | 0.57
- 3: C1-O2-C3-C4 175°; O2-C3-C4-O5 -171°; C3-C4-O5-H15 -164°; C3-C4-O6-H16 39°; C3-C4-C7-S8 168°; hydrogen bond O6-H···O2 2.15 Å | 1.52
- 4: C1-O2-C3-C4 177°; O2-C3-C4-O5 60°; C3-C4-O5-H15 -44°; C3-C4-O6-H16 45°; C3-C4-C7-S8 57°; hydrogen bond O5-H···O2 2.22 Å; hydrogen bond O6-H···O2 2.25 Å | 1.68
- 5: C1-O2-C3-C4 92°; O2-C3-C4-O5 -74°; C3-C4-O5-H15 180°; C3-C4-O6-H16 -43°; C3-C4-C7-S8 166°; hydrogen bond O6-H···O2 2.17 Å | 2.00